**Enthalpies of isomers (calculated, isolated molecules, 298.15 K)**

C6H10BFO2 (±1.9 kJ/mol)

isomer: relative enthalpy (kJ/mol)
OB(O)/C(=C\CF)C1CC1: 16
OB(O)/C=C/[C@@H]1C[C@H]1CF: 0

C14H22N2O2 (±1.2 kJ/mol)

C1C[C@@H]2CC[C@@H](/N=N/[C@H]3OCC[C@H]4OC[C@H]43)[C@H]2C1: 37
C1C[C@@H]2CC[C@@H](/N=N/[C@H]3OCC[C@@H]4OC[C@@H]43)[C@H]2C1: 34
C1C[C@@H]2CC[C@@H](/N=N/[C@H]3OCC[C@H]4OC[C@H]43)[C@@H]2C1: 0

C11H6N2O3 (±3 kJ/mol)

C#Cc1cc(-c2ccc([N+](=O)[O-])cc2)on1: 210
N#Cc1ccc(-c2ccc([N+](=O)[O-])o2)cc1: 0

C6H13O5P (±2 kJ/mol)

COP(=O)(OC)O[C@@H]1CCCO1: 180
COP(=O)(OC)OCCC(C)=O: 166
O=P(O)(O)OC[C@@H](O)C1CCC1: 138
COC(=O)CCCCP(=O)(O)O: 98
CC(C)(C)CC(=O)OP(=O)(O)O: 0